Conformers of C#C/N=C/C=C\CC(=O)O, computed (isolated molecules, atoms numbered as in the SMILES, hydrogens last, ±0.004 eV)

conformer: shape, relative energy (eV)
- 1: N3-C4-C5-C6 -179°; C5-C6-C7-C8 -148°; C6-C7-C8-O9 -11°; C7-C8-O10-H17 178°, 0.000
- 2: N3-C4-C5-C6 28°; C5-C6-C7-C8 -96°; C6-C7-C8-O9 -102°; C7-C8-O10-H17 1°; hydrogen bond O10-H···N3 1.85 Å, 0.002
- 3: N3-C4-C5-C6 179°; C5-C6-C7-C8 85°; C6-C7-C8-O9 -99°; C7-C8-O10-H17 -177°, 0.025

17
C#C/N=C/C=C\CC(=O)O conformer 1, 0.000 eV
C -3.9901 -2.1886 -1.1427
C -2.8180 -1.9498 -1.3159
N -1.5221 -1.7489 -1.6038
C -0.8258 -1.0091 -0.8111
C 0.5727 -0.7708 -1.0956
C 1.3977 -0.0362 -0.3338
C 1.0385 0.6537 0.9436
C 1.8195 1.9280 1.1409
O 2.7633 2.2869 0.4903
O 1.3356 2.6312 2.1829
H -5.0184 -2.3938 -0.9846
H -1.2784 -0.5620 0.0736
H 0.9480 -1.2377 -1.9960
H 2.4276 0.0773 -0.6445
H -0.0206 0.8875 1.0272
H 1.2765 0.0176 1.8016
H 1.8938 3.4146 2.2677

17
C#C/N=C/C=C\CC(=O)O conformer 2, 0.002 eV
C 2.7167 1.0712 2.4223
C 1.9479 0.5698 1.6394
N 1.0012 0.0742 0.8180
C 1.3484 -0.7753 -0.0898
C 0.4038 -1.3390 -1.0375
C -0.7289 -0.7630 -1.4771
C -1.2632 0.5856 -1.1068
C -2.2914 0.4695 0.0181
O -3.4741 0.5259 -0.1725
O -1.7762 0.2806 1.2357
H 3.4032 1.5022 3.1069
H 2.3834 -1.1084 -0.1537
H 0.6868 -2.2972 -1.4527
H -1.3231 -1.3237 -2.1876
H -0.4569 1.2434 -0.7849
H -1.7788 1.0224 -1.9569
H -0.7986 0.2618 1.1794

17
C#C/N=C/C=C\CC(=O)O conformer 3, 0.025 eV
C 3.7283 1.0987 -2.0727
C 2.9193 1.2333 -1.1850
N 2.0966 1.4538 -0.1468
C 0.9404 0.8845 -0.1510
C 0.0395 1.1062 0.9618
C -1.1941 0.5865 1.0573
C -1.8434 -0.2972 0.0234
C -1.4377 -1.7321 0.2507
O -0.5684 -2.3064 -0.3477
O -2.1452 -2.2991 1.2470
H 4.4290 0.9672 -2.8576
H 0.6383 0.2254 -0.9635
H 0.4248 1.7325 1.7552
H -1.7706 0.7838 1.9509
H -1.5385 -0.0285 -0.9832
H -2.9252 -0.2171 0.1013
H -1.7933 -3.1915 1.3599